# Vibrations (calculated, gas phase, harmonic)

## CC(C)(C)OB(O)c1cccnc1, C9H14BNO2

Vibrational wavenumbers, cm⁻¹: 16, 46, 92, 98, 155, 203, 213, 260, 264, 281, 307, 348, 373, 380, 418, 445, 456, 463, 524, 621, 656, 669, 725, 735, 784, 824, 893, 935, 938, 943, 968, 987, 1016, 1036, 1044, 1054, 1061, 1064, 1127, 1139, 1222, 1233, 1267, 1286, 1293, 1348, 1365, 1404, 1404, 1419, 1429, 1461, 1478, 1495, 1496, 1508, 1510, 1516, 1530, 1612, 1638, 3040, 3042, 3047, 3116, 3118, 3122, 3126, 3128, 3145, 3148, 3172, 3192, 3208, 3887
Zero-point energy: 141.5 kcal/mol
Entropy at 298.15 K (vibrations below 60 cm^-1 counted as 60): 471.7 J/(mol K)
Rotational constants (GHz): 1.857, 0.412, 0.364

## CC(C)(C)OB(O)c1nnns1, C5H10BN3O2S

Vibrational wavenumbers, cm⁻¹: 42, 51, 73, 105, 182, 183, 214, 260, 264, 280, 301, 350, 355, 432, 457, 460, 527, 612, 641, 654, 697, 699, 732, 765, 884, 936, 937, 941, 970, 1022, 1057, 1063, 1083, 1125, 1226, 1256, 1289, 1297, 1325, 1407, 1408, 1429, 1443, 1480, 1493, 1496, 1496, 1510, 1514, 1531, 3043, 3044, 3049, 3120, 3122, 3130, 3131, 3143, 3147, 3803
Zero-point energy: 105.3 kcal/mol
Entropy at 298.15 K (vibrations below 60 cm^-1 counted as 60): 464.3 J/(mol K)
Rotational constants (GHz): 1.858, 0.442, 0.387

## CC(C)(C)OB(O)c1nnsc1CSc1ncn[nH]1, C9H14BN5O2S2

Vibrational wavenumbers, cm⁻¹: 21, 28, 40, 48, 58, 78, 98, 109, 132, 148, 194, 216, 240, 253, 259, 273, 284, 292, 314, 344, 354, 386, 449, 461, 464, 508, 517, 546, 588, 616, 649, 678, 680, 699, 716, 734, 752, 772, 797, 883, 897, 902, 934, 938, 967, 972, 981, 1018, 1056, 1061, 1087, 1114, 1155, 1196, 1198, 1227, 1253, 1259, 1277, 1286, 1295, 1302, 1304, 1360, 1391, 1405, 1405, 1428, 1462, 1477, 1478, 1479, 1491, 1495, 1509, 1510, 1528, 1536, 1544, 3040, 3042, 3046, 3096, 3116, 3118, 3124, 3128, 3142, 3146, 3165, 3274, 3673, 3800
Zero-point energy: 156.9 kcal/mol
Entropy at 298.15 K (vibrations below 60 cm^-1 counted as 60): 602.4 J/(mol K)
Rotational constants (GHz): 0.392, 0.260, 0.172

## CC(C)(C)OB(OC(C)(C)C)c1ccccc1CCO, C16H27BO3

Vibrational wavenumbers, cm⁻¹: 25, 31, 38, 44, 56, 69, 82, 98, 106, 142, 173, 203, 211, 217, 236, 248, 259, 270, 278, 280, 287, 298, 338, 350, 356, 367, 372, 383, 424, 450, 454, 464, 468, 480, 509, 556, 592, 615, 677, 680, 740, 754, 777, 780, 808, 871, 897, 914, 932, 933, 934, 935, 945, 958, 964, 964, 970, 1003, 1045, 1055, 1056, 1057, 1058, 1069, 1096, 1109, 1154, 1178, 1201, 1216, 1222, 1242, 1248, 1282, 1284, 1287, 1290, 1293, 1312, 1352, 1376, 1380, 1392, 1398, 1403, 1404, 1407, 1424, 1426, 1433, 1467, 1476, 1478, 1480, 1491, 1493, 1494, 1495, 1504, 1506, 1508, 1509, 1520, 1525, 1527, 1529, 1613, 1646, 3019, 3028, 3038, 3038, 3039, 3040, 3044, 3044, 3078, 3105, 3111, 3115, 3117, 3118, 3122, 3124, 3127, 3127, 3131, 3138, 3142, 3147, 3161, 3171, 3187, 3202, 3809
Zero-point energy: 257.6 kcal/mol
Entropy at 298.15 K (vibrations below 60 cm^-1 counted as 60): 653.6 J/(mol K)
Rotational constants (GHz): 0.387, 0.261, 0.235

## CC(C)(C)O/C(=N\[C@@H]1CCCNC1)n1cnc2ccccc21, C17H24N4O

Vibrational wavenumbers, cm⁻¹: 16, 26, 54, 59, 64, 86, 110, 134, 173, 199, 232, 234, 235, 251, 270, 299, 301, 326, 333, 362, 371, 407, 416, 431, 437, 449, 461, 505, 525, 531, 587, 600, 632, 638, 650, 718, 758, 779, 785, 791, 799, 808, 845, 860, 870, 886, 891, 894, 905, 917, 933, 940, 951, 958, 965, 992, 998, 1026, 1038, 1052, 1055, 1066, 1077, 1092, 1125, 1140, 1160, 1175, 1188, 1200, 1206, 1237, 1244, 1262, 1279, 1290, 1300, 1315, 1333, 1342, 1347, 1360, 1373, 1379, 1386, 1397, 1406, 1407, 1412, 1412, 1434, 1477, 1481, 1484, 1484, 1487, 1490, 1491, 1500, 1506, 1507, 1511, 1515, 1524, 1541, 1632, 1659, 1728, 3018, 3020, 3026, 3036, 3041, 3043, 3048, 3063, 3068, 3082, 3090, 3091, 3116, 3123, 3129, 3132, 3136, 3138, 3185, 3199, 3212, 3239, 3269, 3508
Zero-point energy: 249.0 kcal/mol
Entropy at 298.15 K (vibrations below 60 cm^-1 counted as 60): 604.6 J/(mol K)
Rotational constants (GHz): 0.340, 0.249, 0.166

## CC(C)(C)OC(=O)c1cccnc1, C10H13NO2

Vibrational wavenumbers, cm⁻¹: 37, 52, 109, 112, 172, 207, 227, 245, 276, 293, 332, 352, 396, 402, 426, 459, 474, 497, 625, 709, 716, 754, 775, 846, 870, 896, 940, 943, 962, 971, 996, 1016, 1043, 1056, 1059, 1065, 1126, 1157, 1216, 1217, 1271, 1288, 1299, 1341, 1359, 1405, 1408, 1429, 1452, 1476, 1496, 1497, 1503, 1512, 1514, 1532, 1622, 1640, 1769, 3045, 3046, 3051, 3118, 3120, 3131, 3133, 3159, 3161, 3177, 3202, 3204, 3216
Zero-point energy: 135.2 kcal/mol
Entropy at 298.15 K (vibrations below 60 cm^-1 counted as 60): 460.5 J/(mol K)
Rotational constants (GHz): 1.942, 0.440, 0.389